## Acidities (computed, gas phase, 298.15 K, machine-learned potential, ±0.5 kcal/mol)

### c1ncc2cc3[nH]ccc3cc2n1

| ion formed | atom | deprotonation enthalpy (kcal/mol) |
| --- | --- | --- |
| c1ncc2cc3[n-]ccc3cc2n1 | N | 336.5 |

### c1ncc2cc[nH]c2n1

| ion formed | atom | deprotonation enthalpy (kcal/mol) |
| --- | --- | --- |
| c1ncc2cc[n-]c2n1 | N | 341.9 |

### c1ncc2cn[nH]c2n1

| ion formed | atom | deprotonation enthalpy (kcal/mol) |
| --- | --- | --- |
| c1ncc2cn[n-]c2n1 | N | 339.2 |